Relaxed molecules: calculated positions (Å); atoms in no particular order

| atom | x (Å) | y (Å) | z (Å) |
| --- | --- | --- | --- |
| H1 | 1.197 | 1.838 | 0.637 |
| H2 | 0.413 | -1.501 | 1.620 |
| H3 | -3.097 | -0.763 | -1.659 |
| O4 | 2.338 | -1.321 | 2.219 |
| H5 | 1.370 | -0.878 | -0.635 |
| O6 | 2.963 | 0.176 | 0.152 |
| H7 | -1.107 | 1.929 | 0.003 |
| C8 | -2.637 | 0.151 | -1.296 |
| C9 | 0.712 | 0.938 | 0.279 |
| C10 | -0.583 | 0.986 | -0.066 |
| H11 | -3.306 | 0.650 | -0.594 |
| C12 | 1.423 | -1.104 | 1.461 |
| H13 | 3.406 | -0.218 | 0.916 |
| O14 | -0.918 | -1.307 | -0.524 |
| C15 | -1.335 | -0.167 | -0.614 |
| H16 | -2.466 | 0.840 | -2.123 |
| C17 | 1.630 | -0.251 | 0.221 |

Bonds of each atom but hydrogen, with their lengths:
O4: C12 1.208
O6: H13 0.967, C17 1.401
C8: H3 1.086, H11 1.091, C15 1.504, H16 1.090
C9: H1 1.083, C10 1.341, C17 1.503
C10: H7 1.081, C9 1.341, C15 1.482
C12: H2 1.097, O4 1.208, C17 1.519
O14: C15 1.217
C15: C8 1.504, C10 1.482, O14 1.217
C17: H5 1.092, O6 1.401, C9 1.503, C12 1.519

Double bonds: O4=C12, C9=C10, O14=C15

SMILES: CC(=O)/C=C\[C@@H](O)C=O

Atoms in the order of the SMILES: C8, C15, O14, C10, C9, C17, O6, C12, O4

| atom | x (Å) | y (Å) | z (Å) |
| --- | --- | --- | --- |
| H1 | -1.583 | 2.492 | -1.121 |
| C2 | -1.000 | 0.760 | 0.128 |
| O3 | 3.421 | -1.776 | -0.481 |
| C4 | 1.117 | -0.669 | -0.182 |
| H5 | 0.373 | -2.884 | 1.311 |
| H6 | -1.964 | 0.453 | -2.338 |
| H7 | 0.494 | -1.460 | -0.623 |
| O8 | -2.267 | -0.324 | -1.868 |
| C9 | -2.042 | 2.930 | 0.862 |
| C10 | 1.245 | -0.966 | 1.284 |
| C11 | 0.870 | -2.103 | 1.871 |
| O12 | 2.948 | -0.067 | -1.945 |
| B13 | 2.542 | -0.826 | -0.890 |
| H14 | 1.028 | -2.269 | 2.928 |
| O15 | -2.352 | -1.396 | 0.199 |
| H16 | 1.718 | -0.194 | 1.885 |
| C17 | 0.437 | 0.684 | -0.424 |
| B18 | -1.912 | -0.348 | -0.546 |
| H19 | -0.970 | 0.565 | 1.202 |
| H20 | 3.094 | -2.245 | 0.291 |
| H21 | 0.406 | 0.894 | -1.500 |
| H22 | -2.440 | 3.907 | 0.632 |
| H23 | 2.313 | 0.606 | -2.185 |
| H24 | -2.898 | -1.992 | -0.319 |
| C25 | -1.568 | 2.131 | -0.095 |
| H26 | -2.043 | 2.618 | 1.898 |
| H27 | 1.034 | 1.481 | 0.028 |

Bonds of each atom but hydrogen, with their lengths:
C2: C17 1.541, B18 1.585, H19 1.092, C25 1.501
O3: B13 1.357, H20 0.961
C4: H7 1.099, C10 1.501, B13 1.599, C17 1.533
O8: H6 0.957, B18 1.369
C9: H22 1.080, C25 1.334, H26 1.082
C10: C4 1.501, C11 1.333, H16 1.087
C11: H5 1.082, C10 1.333, H14 1.082
O12: B13 1.362, H23 0.956
B13: O3 1.357, C4 1.599, O12 1.362
O15: B18 1.359, H24 0.960
C17: C2 1.541, C4 1.533, H21 1.097, H27 1.094
B18: C2 1.585, O8 1.369, O15 1.359
C25: H1 1.088, C2 1.501, C9 1.334

Double bonds: C9=C25, C10=C11

SMILES: C=C[C@H](C[C@H](C=C)B(O)O)B(O)O

Atoms in the order of the SMILES: C9, C25, C2, C17, C4, C10, C11, B13, O12, O3, B18, O15, O8